Reaction thermochemistry, calculated (gas phase, 298.15 K, machine-learned potential, ±3 kJ/mol)

reaction	type	ΔH (kJ/mol)	Gibbs energy of reaction (kJ/mol)	log10 K
NCC1C(Br)C1(Br)C(=O)O → NCC1C=C1C(=O)O + BrBr (bromine)	reverse of the addition of bromine to the C=C bond	183	133	-23.3